# Computed conformers (isolated molecules, atoms numbered as in the SMILES, hydrogens last, from a machine-learned potential, ±0.4 kJ/mol)

## CC(=O)[C@@H]1N[C@@H](Cl)[C@@H](OC(F)(F)F)[C@@H]1Sc1ccncc1

conformer: shape | energy above the lowest (kJ/mol)
1: C1-C2-C4-N5 30°; C6-C8-O9-C10 -88°; C8-O9-C10-F11 177°; C8-C14-S15-C16 150°; C14-S15-C16-C17 25° | 0.0
2: C1-C2-C4-N5 34°; C6-C8-O9-C10 -89°; C8-O9-C10-F11 176°; C8-C14-S15-C16 152°; C14-S15-C16-C17 112° | 2.9
3: C1-C2-C4-N5 34°; C6-C8-O9-C10 -91°; C8-O9-C10-F11 -64°; C8-C14-S15-C16 149°; C14-S15-C16-C17 105° | 3.1
4: C1-C2-C4-N5 41°; C6-C8-O9-C10 -92°; C8-O9-C10-F11 56°; C8-C14-S15-C16 77°; C14-S15-C16-C17 -123° | 8.3
5: C1-C2-C4-N5 23°; C6-C8-O9-C10 -82°; C8-O9-C10-F11 178°; C8-C14-S15-C16 -60°; C14-S15-C16-C17 73° | 9.0

## CC(=O)[C@@H]1N[C@H](Cl)[C@@H](OC(F)(F)F)[C@@H]1Sc1ccncc1

1: C1-C2-C4-N5 -169°; C6-C8-O9-C10 -147°; C8-O9-C10-F11 62°; C8-C14-S15-C16 61°; C14-S15-C16-C17 -118° | 0.0
2: C1-C2-C4-N5 16°; C6-C8-O9-C10 -147°; C8-O9-C10-F11 -57°; C8-C14-S15-C16 68°; C14-S15-C16-C17 67° | 6.8
3: C1-C2-C4-N5 17°; C6-C8-O9-C10 -102°; C8-O9-C10-F11 57°; C8-C14-S15-C16 66°; C14-S15-C16-C17 -114° | 7.3
4: C1-C2-C4-N5 -167°; C6-C8-O9-C10 -93°; C8-O9-C10-F11 -63°; C8-C14-S15-C16 -42°; C14-S15-C16-C17 95° | 10.3
5: C1-C2-C4-N5 12°; C6-C8-O9-C10 -94°; C8-O9-C10-F11 56°; C8-C14-S15-C16 167°; C14-S15-C16-C17 141° | 16.3

## CC(=O)[C@@H]1N[C@H](Cl)[C@@H](OC(F)(F)F)[C@H]1Sc1ccncc1

1: C1-C2-C4-N5 174°; C6-C8-O9-C10 -115°; C8-O9-C10-F11 59°; C8-C14-S15-C16 -76°; C14-S15-C16-C17 173° | 0.0
2: C1-C2-C4-N5 174°; C6-C8-O9-C10 -103°; C8-O9-C10-F11 178°; C8-C14-S15-C16 91°; C14-S15-C16-C17 151° | 5.3
3: C1-C2-C4-N5 -163°; C6-C8-O9-C10 -141°; C8-O9-C10-F11 63°; C8-C14-S15-C16 -82°; C14-S15-C16-C17 117°; hydrogen bond N5-H···O3 2.15 Å | 21.4

## CC(=O)[C@@H]1N[C@@H](F)S[C@@](C)(P(C)C)[C@H]1OC(F)(F)F

1: C1-C2-C4-N5 -84°; S8-C9-P11-C12 -60°; C9-C14-O15-C16 -139°; C14-O15-C16-F17 57° | 0.0
2: C1-C2-C4-N5 -26°; S8-C9-P11-C12 -164°; C9-C14-O15-C16 -133°; C14-O15-C16-F17 -60°; C2 on C4 axial; F7 on C6 equatorial; C10 on C9 axial; P11 on C9 equatorial; O15 on C14 axial | 14.0

## CC(=O)[C@@H]1N[C@H](F)S[C@@](C)(P(C)C)[C@H]1OC(F)(F)F

1: C1-C2-C4-N5 -133°; S8-C9-P11-C12 -168°; C9-C14-O15-C16 -119°; C14-O15-C16-F17 -65°; C2 on C4 equatorial; F7 on C6 equatorial; C10 on C9 equatorial; P11 on C9 axial; O15 on C14 equatorial | 0.0
2: C1-C2-C4-N5 38°; S8-C9-P11-C12 -173°; C9-C14-O15-C16 -123°; C14-O15-C16-F17 -56°; C2 on C4 equatorial; F7 on C6 equatorial; C10 on C9 equatorial; P11 on C9 axial; O15 on C14 equatorial | 9.5
3: C1-C2-C4-N5 -158°; S8-C9-P11-C12 -57°; C9-C14-O15-C16 -138°; C14-O15-C16-F17 -58° | 14.6
4: C1-C2-C4-N5 41°; S8-C9-P11-C12 -174°; C9-C14-O15-C16 -121°; C14-O15-C16-F17 62°; C2 on C4 equatorial; F7 on C6 equatorial; C10 on C9 equatorial; P11 on C9 axial; O15 on C14 equatorial | 18.1

## CC(=O)[C@@H]1N[C@H](F)S[C@](C)(P(C)C)[C@@H]1OC(F)(F)F

1: C1-C2-C4-N5 5°; S8-C9-P11-C12 161°; C9-C14-O15-C16 125°; C14-O15-C16-F17 -47°; C2 on C4 equatorial; F7 on C6 equatorial; C10 on C9 axial; P11 on C9 equatorial; O15 on C14 axial | 0.0
2: C1-C2-C4-N5 -154°; S8-C9-P11-C12 65°; C9-C14-O15-C16 126°; C14-O15-C16-F17 -69°; C2 on C4 equatorial; F7 on C6 equatorial; C10 on C9 axial; P11 on C9 equatorial; O15 on C14 axial | 0.8
3: C1-C2-C4-N5 -10°; S8-C9-P11-C12 168°; C9-C14-O15-C16 136°; C14-O15-C16-F17 59°; C2 on C4 axial; F7 on C6 axial; C10 on C9 equatorial; P11 on C9 axial; O15 on C14 equatorial | 3.3
4: C1-C2-C4-N5 -156°; S8-C9-P11-C12 162°; C9-C14-O15-C16 123°; C14-O15-C16-F17 -179°; C2 on C4 equatorial; F7 on C6 equatorial; C10 on C9 axial; P11 on C9 equatorial; O15 on C14 axial | 8.6
5: C1-C2-C4-N5 -160°; S8-C9-P11-C12 -71°; C9-C14-O15-C16 133°; C14-O15-C16-F17 -176°; C2 on C4 equatorial; F7 on C6 equatorial; C10 on C9 axial; P11 on C9 equatorial; O15 on C14 axial | 16.1